Deprotonation enthalpies (computed, gas phase, 298.15 K, ±0.5 kcal/mol)

C=CC1CC(F)CCC1=O:

ion formed            atom  deprotonation enthalpy (kcal/mol)
C=C[C-]1CC(F)CCC1=O   C     346.2
C=CC1CC(F)C[CH-]C1=O  C     359.3

N#Cc1ccc(C(O)S)cc1:

ion formed             atom  deprotonation enthalpy (kcal/mol)
N#Cc1ccc(C(O)[S-])cc1  S     331.5

O=[N+]([O-])COS(=O)(=O)O:

ion formed                   atom  deprotonation enthalpy (kcal/mol)
O=[N+]([O-])COS(=O)(=O)[O-]  O     302.4

CSc1nc2ccc(C3CC3)cc2[nH]1:

ion formed                 atom  deprotonation enthalpy (kcal/mol)
CSc1nc2ccc(C3CC3)cc2[n-]1  N     337.3

C#CCSCNC(C)=O:

ion formed          atom  deprotonation enthalpy (kcal/mol)
C#CCSC[N-]C(C)=O    N     350.5
[C-]#CCSCNC(C)=O    C     359.7
C#CCSCNC([CH2-])=O  C     372.0